## Electron affinities of radicals (computed, isolated molecules, 298.15 K, ±0.02 eV)

radical: anion | electron affinity (eV)
[C]#CCN=CCS: [C-]#CCN=CCS | 3.416
C#CCN=CC[S]: C#CCN=CC[S-] | 2.428
NC(=O)[CH]CC(=O)O: NC(=O)[CH-]CC(=O)O | 2.438
NC(=O)C[CH]C(=O)O: NC(=O)C[CH-]C(=O)O | 2.307
NC(=O)CCC([O])=O: NC(=O)CCC(=O)[O-] | 4.014
CCC(=O)[N]CCl: CCC(=O)[N-]CCl | 3.223